A relaxed molecule: computed positions (nm); atoms in the order of the SMILES, hydrogens last

# O=C(O)[C@@H]1CC[C@H](C2CCC2)C1

O1: at (0.1964, 0.0665, -0.3384)
C2: at (0.1463, 0.1489, -0.2663)
O3: at (0.0847, 0.2590, -0.3150)
C4: at (0.1375, 0.1430, -0.1165)
C5: at (0.2338, 0.0401, -0.0539)
C6: at (0.1440, -0.0708, 0.0014)
C7: at (0.0167, 0.0028, 0.0427)
C8: at (-0.1014, -0.0863, 0.0718)
C9: at (-0.2313, -0.0237, 0.1279)
C10: at (-0.2488, -0.1500, 0.2151)
C11: at (-0.0980, -0.1776, 0.1964)
C12: at (-0.0052, 0.0978, -0.0752)
H13: at (0.0903, 0.2524, -0.4111)
H14: at (0.1564, 0.2434, -0.0788)
H15: at (0.3057, 0.0036, -0.1268)
H16: at (0.2889, 0.0872, 0.0275)
H17: at (0.1195, -0.1421, -0.0778)
H18: at (0.1901, -0.1262, 0.0831)
H19: at (0.0384, 0.0623, 0.1323)
H20: at (-0.1248, -0.1460, -0.0170)
H21: at (-0.2078, 0.0634, 0.1893)
H22: at (-0.3105, 0.0023, 0.0579)
H23: at (-0.2861, -0.1371, 0.3164)
H24: at (-0.3091, -0.2248, 0.1641)
H25: at (-0.0653, -0.2805, 0.1840)
H26: at (-0.0395, -0.1309, 0.2759)
H27: at (-0.0513, 0.0415, -0.1568)
H28: at (-0.0703, 0.1820, -0.0524)